## Calculated proton affinities (gas phase, 298.15 K, ±0.02 eV)

### COC(=O)C(=O)C=CC(O)C(C)(C)C

| ion formed | atom | proton affinity (eV) |
| --- | --- | --- |
| COC(=O)C(=[OH+])C=CC(O)C(C)(C)C | O | 9.028 |
| COC(=[OH+])C(=O)C=CC(O)C(C)(C)C | O | 8.841 |
| C[OH+]C(=O)C(=O)C=CC(O)C(C)(C)C | O | 7.939 |

### COC(=O)C(O)C=CC(=O)Cl

| ion formed | atom | proton affinity (eV) |
| --- | --- | --- |
| COC(=O)C(O)C=CC(=[OH+])Cl | O | 8.219 |
| C[OH+]C(=O)C(O)C=CC(=O)Cl | O | 7.835 |

### COC(O)C=CC(=O)C(F)F

| ion formed | atom | proton affinity (eV) |
| --- | --- | --- |
| COC(O)C=CC(=[OH+])C(F)F | O | 8.570 |
| C[OH+]C(O)C=CC(=O)C(F)F | O | 8.143 |

### COC(O)C=CC(=O)CC(=O)O

| ion formed | atom | proton affinity (eV) |
| --- | --- | --- |
| COC(O)C=CC(=[OH+])CC(=O)O | O | 9.056 |
| C[OH+]C(O)C=CC(=O)CC(=O)O | O | 8.616 |

### COC(O)C=CC(=O)CF

| ion formed | atom | proton affinity (eV) |
| --- | --- | --- |
| COC(O)C=CC(=[OH+])CF | O | 8.855 |

### COCC(=O)C=CC(O)C1CCC1

| ion formed | atom | proton affinity (eV) |
| --- | --- | --- |
| COCC(=[OH+])C=CC(O)C1CCC1 | O | 9.319 |